## Bond dissociation enthalpies, computed (isolated molecules, 298.15 K, from a machine-learned potential, ±2 kJ/mol)

### COc1ccncc1C=O

{"bond": "C-O", "radicals_formed": "methyl radical, [CH3] + [O]c1ccncc1C=O", "bond_dissociation_enthalpy_kj_per_mol": 302.9}
{"bond": "C-O", "radicals_formed": "methoxy radical, C[O] + O=Cc1[c]ccnc1", "bond_dissociation_enthalpy_kj_per_mol": 430.9}
{"bond": "C-C", "radicals_formed": "COc1[c]cncc1 + formyl radical, [CH]=O", "bond_dissociation_enthalpy_kj_per_mol": 407.4}
{"bond": "C-H", "radicals_formed": "[CH2]Oc1ccncc1C=O + hydrogen atom, [H]", "bond_dissociation_enthalpy_kj_per_mol": 414.1}
{"bond": "C-H", "radicals_formed": "COc1[c]cncc1C=O + hydrogen atom, [H]", "bond_dissociation_enthalpy_kj_per_mol": 473.6}
{"bond": "C-H", "radicals_formed": "COc1c[c]ncc1C=O + hydrogen atom, [H]", "bond_dissociation_enthalpy_kj_per_mol": 449.2}
{"bond": "C-H", "radicals_formed": "COc1ccn[c]c1C=O + hydrogen atom, [H]", "bond_dissociation_enthalpy_kj_per_mol": 456.8}
{"bond": "C-H", "radicals_formed": "COc1ccncc1[C]=O + hydrogen atom, [H]", "bond_dissociation_enthalpy_kj_per_mol": 380.4}

### COc1ccncc1CO

{"bond": "C-O", "radicals_formed": "methyl radical, [CH3] + [O]c1ccncc1CO", "bond_dissociation_enthalpy_kj_per_mol": 292.4}
{"bond": "C-O", "radicals_formed": "methoxy radical, C[O] + OCc1[c]ccnc1", "bond_dissociation_enthalpy_kj_per_mol": 436.8}
{"bond": "C-C", "radicals_formed": "COc1[c]cncc1 + [CH2]O", "bond_dissociation_enthalpy_kj_per_mol": 420.1}
{"bond": "C-O", "radicals_formed": "[CH2]c1cnccc1OC + hydroxyl radical, [OH]", "bond_dissociation_enthalpy_kj_per_mol": 342.5}
{"bond": "C-H", "radicals_formed": "[CH2]Oc1ccncc1CO + hydrogen atom, [H]", "bond_dissociation_enthalpy_kj_per_mol": 414.0}
{"bond": "C-H", "radicals_formed": "COc1[c]cncc1CO + hydrogen atom, [H]", "bond_dissociation_enthalpy_kj_per_mol": 473.0}
{"bond": "C-H", "radicals_formed": "COc1c[c]ncc1CO + hydrogen atom, [H]", "bond_dissociation_enthalpy_kj_per_mol": 448.2}
{"bond": "C-H", "radicals_formed": "COc1ccn[c]c1CO + hydrogen atom, [H]", "bond_dissociation_enthalpy_kj_per_mol": 451.5}
{"bond": "C-H", "radicals_formed": "COc1ccncc1[CH]O + hydrogen atom, [H]", "bond_dissociation_enthalpy_kj_per_mol": 343.1}
{"bond": "O-H", "radicals_formed": "COc1ccncc1C[O] + hydrogen atom, [H]", "bond_dissociation_enthalpy_kj_per_mol": 443.2}